# Computed geometry and vibrations (gas phase, Å, at the energy minimum)

## CC[C@@H](N)CS, C4H11NS

Vibrational wavenumbers, cm⁻¹: 87, 116, 172, 213, 248, 294, 345, 356, 462, 481, 733, 776, 786, 872, 904, 958, 1008, 1036, 1079, 1121, 1180, 1225, 1256, 1282, 1312, 1350, 1402, 1415, 1425, 1458, 1486, 1507, 1518, 1658, 2708, 2958, 3033, 3037, 3065, 3076, 3111, 3118, 3125, 3500, 3582
Zero-point energy: 394 kJ/mol
Entropy at 298.15 K (vibrations below 60 cm^-1 counted as 60): 367.0 J/(mol K)
Rotational constants (GHz): 7.275, 1.278, 1.157

17
CC[C@@H](N)CS
H -3.104 -0.457 0.355
H 0.467 -1.258 -0.409
N 0.407 0.726 -1.193
H -1.093 0.941 0.989
H 1.457 -0.611 1.719
C -0.989 -0.088 0.639
S 3.141 -0.054 0.180
C -2.183 -0.467 -0.226
H 1.258 0.567 -1.720
C 1.477 0.096 0.890
H -0.357 0.558 -1.834
C 0.348 -0.216 -0.080
H -2.062 -1.469 -0.641
H -2.319 0.228 -1.054
H 1.357 1.100 1.292
H 3.159 1.134 -0.431
H -0.964 -0.730 1.522

## CO[C@@H]1CC[C@@H](Cl)C[C@@H](NC(C)=O)C1, C10H18ClNO2

Vibrational wavenumbers, cm⁻¹: 40, 53, 55, 82, 100, 116, 142, 149, 191, 225, 243, 262, 291, 350, 356, 396, 417, 443, 490, 493, 532, 597, 607, 642, 706, 740, 802, 819, 854, 881, 934, 961, 969, 999, 1016, 1047, 1058, 1068, 1084, 1131, 1150, 1166, 1183, 1192, 1213, 1221, 1248, 1261, 1271, 1281, 1318, 1339, 1365, 1378, 1387, 1388, 1394, 1406, 1412, 1418, 1429, 1470, 1480, 1482, 1483, 1491, 1495, 1500, 1511, 1522, 1545, 1736, 2975, 3001, 3040, 3047, 3048, 3053, 3056, 3064, 3084, 3086, 3093, 3094, 3099, 3103, 3138, 3139, 3151, 3634
Zero-point energy: 732 kJ/mol
Entropy at 298.15 K (vibrations below 60 cm^-1 counted as 60): 517.7 J/(mol K)
Rotational constants (GHz): 0.736, 0.494, 0.336

32
CO[C@@H]1CC[C@@H](Cl)C[C@@H](NC(C)=O)C1
O 2.113 -1.110 2.328
C 0.648 0.149 0.333
H 1.118 0.921 -1.606
H 0.951 1.390 4.112
H 1.386 -0.226 4.712
H -1.381 -0.305 0.891
C 0.688 1.301 -0.678
H -0.810 1.009 -2.931
H 1.158 -2.498 -0.821
H 1.333 -2.650 -2.581
C 0.617 -2.543 -1.770
C -0.606 1.986 -1.085
H -2.614 -0.526 -2.461
O -0.117 -1.361 -2.019
H -0.291 -1.671 0.868
H 1.376 2.049 -0.284
N 0.849 0.652 1.684
C -1.460 1.213 -2.076
H 2.644 0.870 4.160
H -0.044 -3.415 -1.757
H 1.527 -0.463 0.138
C -2.089 -0.092 -1.609
C 1.621 0.543 3.982
H -2.256 1.870 -2.428
Cl -1.578 2.474 0.367
C -0.577 -0.772 0.320
H -1.710 -2.068 -0.939
C 1.549 -0.062 2.602
C -1.136 -1.140 -1.054
H 0.281 1.423 1.990
H -0.350 2.939 -1.543
H -2.839 0.114 -0.843

## CO[C@@H]1CC[C@H](Cl)C[C@@H](NC(C)=O)C1, C10H18ClNO2

Vibrational wavenumbers, cm⁻¹: 46, 49, 71, 77, 88, 93, 129, 156, 167, 211, 260, 285, 313, 340, 353, 396, 408, 411, 449, 483, 495, 565, 590, 643, 678, 718, 816, 853, 860, 906, 926, 930, 994, 1009, 1025, 1033, 1060, 1076, 1102, 1123, 1148, 1163, 1180, 1189, 1195, 1217, 1240, 1262, 1284, 1294, 1302, 1335, 1347, 1366, 1379, 1386, 1404, 1406, 1408, 1412, 1434, 1476, 1479, 1480, 1484, 1495, 1498, 1500, 1506, 1512, 1560, 1736, 3006, 3021, 3032, 3044, 3047, 3052, 3057, 3063, 3079, 3083, 3093, 3097, 3100, 3107, 3133, 3140, 3149, 3663
Zero-point energy: 731 kJ/mol
Entropy at 298.15 K (vibrations below 60 cm^-1 counted as 60): 522.4 J/(mol K)
Rotational constants (GHz): 0.739, 0.477, 0.337

32
CO[C@@H]1CC[C@H](Cl)C[C@@H](NC(C)=O)C1
H 3.416 -2.825 0.477
C 0.401 -0.704 -1.089
C -1.336 0.430 0.539
C -1.723 -0.500 2.677
C 3.209 -2.004 1.160
C -1.081 2.337 -1.149
C -0.132 1.635 -2.105
H -1.712 -1.072 -0.910
H -0.446 2.913 -0.468
H -1.056 0.227 3.147
H -2.600 2.116 0.325
H -1.148 -1.409 2.482
O -2.302 0.031 1.505
C 0.882 0.703 -1.455
H 1.944 -2.166 -1.019
H -0.481 0.875 1.056
H -1.667 3.057 -1.721
C 2.034 -1.155 0.736
H 4.087 -1.366 1.227
H 1.256 1.197 -0.556
C -0.887 -0.801 -0.249
H -0.758 -1.628 0.448
H -2.540 -0.737 3.353
H 3.009 -2.401 2.152
H 1.727 0.582 -2.134
Cl -1.060 0.770 -3.394
H 0.415 2.398 -2.653
H 0.210 -1.227 -2.024
H -2.740 0.964 -0.990
O 1.591 -0.270 1.453
C -2.025 1.466 -0.335
N 1.514 -1.437 -0.482

## CO[C@@H]1CC[C@H](Cl)C[C@H](NC(C)=O)C1, C10H18ClNO2

Vibrational wavenumbers, cm⁻¹: 29, 50, 62, 72, 89, 112, 152, 173, 203, 220, 250, 272, 311, 329, 347, 398, 411, 450, 462, 513, 524, 585, 625, 651, 679, 757, 794, 837, 859, 897, 905, 962, 985, 995, 1024, 1029, 1054, 1060, 1089, 1115, 1144, 1164, 1179, 1187, 1206, 1235, 1247, 1258, 1280, 1295, 1315, 1336, 1359, 1366, 1383, 1393, 1397, 1406, 1411, 1423, 1428, 1473, 1477, 1481, 1483, 1493, 1495, 1503, 1507, 1517, 1564, 1736, 2988, 3009, 3015, 3025, 3033, 3050, 3055, 3062, 3070, 3086, 3088, 3095, 3109, 3110, 3141, 3141, 3145, 3604
Zero-point energy: 732 kJ/mol
Entropy at 298.15 K (vibrations below 60 cm^-1 counted as 60): 516.7 J/(mol K)
Rotational constants (GHz): 0.670, 0.559, 0.400

32
CO[C@@H]1CC[C@H](Cl)C[C@H](NC(C)=O)C1
C 0.579 -0.848 2.336
C 1.528 -0.162 -0.411
C 0.715 1.103 -0.135
H -2.927 0.725 -1.691
H 0.497 1.016 3.371
C 0.179 0.621 2.408
O -0.074 -1.834 -1.198
H -0.081 -2.660 1.375
Cl -1.622 0.750 2.489
H -0.254 -2.599 -3.055
H 1.197 1.928 -0.667
O -1.020 3.194 -0.650
C 0.742 1.539 1.334
H 1.852 -0.154 -1.452
H 1.112 -3.252 -2.126
C 0.542 -2.349 -2.359
N -0.619 0.973 -0.691
H -2.869 2.348 -2.416
H -0.978 -1.238 0.921
H 0.222 -1.329 3.246
H 2.440 -0.113 0.188
H 1.672 -0.898 2.365
H -3.508 2.137 -0.790
H 1.207 -1.624 -2.832
H 0.252 2.509 1.409
H -0.929 0.063 -0.989
C -1.395 2.061 -0.913
H 1.797 1.694 1.585
H 1.629 -2.272 -0.139
C 0.027 -1.603 1.131
C 0.844 -1.506 -0.151
C -2.758 1.781 -1.494

## C#CC/C=C\N(C)CS, C7H11NS

Vibrational wavenumbers, cm⁻¹: 37, 71, 100, 147, 191, 195, 220, 242, 315, 340, 389, 424, 470, 581, 645, 647, 649, 673, 759, 788, 848, 919, 956, 969, 1012, 1039, 1091, 1152, 1166, 1215, 1267, 1306, 1318, 1330, 1365, 1438, 1460, 1483, 1488, 1502, 1519, 1708, 2171, 2700, 2999, 3047, 3090, 3092, 3095, 3136, 3145, 3174, 3195, 3462
Zero-point energy: 429 kJ/mol
Entropy at 298.15 K (vibrations below 60 cm^-1 counted as 60): 427.4 J/(mol K)
Rotational constants (GHz): 1.747, 1.069, 0.754

20
C#CC/C=C\N(C)CS
H 1.086 4.011 -0.749
H 0.550 0.390 -1.270
S -1.797 0.706 -1.569
H 0.163 0.603 2.592
H -1.087 -3.051 0.382
C 1.682 0.758 0.982
H -2.240 -2.024 -0.501
C 0.419 0.233 1.609
H 2.068 0.028 0.270
H -0.176 -0.876 -2.259
C -0.278 -0.304 -1.339
C 1.266 3.089 -0.256
C 1.480 2.043 0.304
N -0.290 -1.224 -0.228
H -0.927 -2.853 -1.362
H -1.498 1.590 -0.609
H -1.260 -1.002 1.633
C -0.409 -0.658 1.054
H 2.442 0.886 1.753
C -1.195 -2.345 -0.437

## CCc1oc(CNc2ccsn2)nc1Br, C9H10BrN3OS

Vibrational wavenumbers, cm⁻¹: 24, 31, 42, 53, 105, 130, 138, 172, 172, 222, 254, 278, 302, 348, 400, 434, 468, 484, 562, 610, 650, 682, 686, 695, 724, 762, 791, 798, 840, 872, 887, 980, 1003, 1023, 1029, 1039, 1089, 1094, 1122, 1156, 1208, 1233, 1253, 1264, 1280, 1321, 1368, 1378, 1417, 1435, 1452, 1484, 1507, 1514, 1514, 1551, 1588, 1629, 1663, 3015, 3048, 3051, 3070, 3102, 3130, 3133, 3226, 3250, 3601
Zero-point energy: 489 kJ/mol
Entropy at 298.15 K (vibrations below 60 cm^-1 counted as 60): 521.7 J/(mol K)
Rotational constants (GHz): 0.892, 0.145, 0.127

25
CCc1oc(CNc2ccsn2)nc1Br
C -3.323 1.549 -2.536
C -0.150 0.985 -0.615
N -0.167 -1.474 -0.219
H 3.805 -1.554 1.323
H -0.475 1.616 0.219
C -3.915 2.756 -2.756
H -3.723 0.592 -2.831
C 2.905 -1.904 1.831
H 0.654 1.526 -1.118
C 2.814 -1.282 3.224
H 1.941 -1.657 3.755
N -1.750 2.984 -1.575
H 2.975 -2.989 1.901
H -4.855 2.954 -3.243
C 0.368 -0.305 -0.090
Br 0.410 -4.133 0.614
C 1.725 -1.594 0.996
O 1.510 -0.283 0.627
N -1.232 0.710 -1.528
H 2.733 -0.199 3.157
H -1.641 -0.206 -1.430
C -2.080 1.738 -1.854
C 0.699 -2.302 0.476
H 3.701 -1.523 3.807
S -2.928 3.996 -2.136